Calculated geometry (isolated molecules, Å, at the energy minimum)

**COc1ccc(/C=N/Cc2ccccc2)cc1, C15H15NO**

Rotational constants (GHz): 1.654, 0.152, 0.146

32
C15H15NO
C 2.29 -1.51 1.84
N -0.75 1.15 0.48
C -4.16 2.13 -0.64
H 0.33 -0.63 1.98
C -2.99 1.39 -0.51
C 1.27 -0.66 1.44
H 0.60 1.71 -0.98
H 5.52 -2.75 -0.13
H -4.19 -1.62 -1.51
C 1.44 0.18 0.34
C -1.72 2.08 -0.06
C 2.65 0.15 -0.35
O 4.42 -2.40 1.60
C 3.50 -1.53 1.13
H -1.31 2.65 -0.90
C 5.66 -2.45 0.91
C -4.18 -0.56 -1.27
C 3.68 -0.70 0.03
C -3.01 0.04 -0.83
H -1.97 2.80 0.72
C -5.33 1.54 -1.09
H -6.24 2.13 -1.18
H -4.16 3.19 -0.38
H 2.17 -2.16 2.69
C 0.37 1.09 -0.11
H -6.26 -0.29 -1.75
H 6.26 -3.20 1.43
H 2.79 0.80 -1.21
H -2.11 -0.55 -0.71
H 4.60 -0.71 -0.53
H 6.17 -1.49 0.95
C -5.35 0.18 -1.40

**COc1ccc(/C=N\Cc2ccccc2)cc1, C15H15NO**

Rotational constants (GHz): 0.839, 0.247, 0.203

32
C15H15NO
C -1.36 2.10 0.41
H 0.47 -3.63 2.78
C -1.28 0.81 1.14
O -1.30 -2.71 3.35
H 0.24 1.55 -4.91
H -0.99 -4.19 1.93
C -0.61 -0.31 0.65
H -0.10 -0.26 -0.31
H 2.69 0.26 -0.82
H -0.06 -2.35 0.95
C -0.59 -1.51 1.36
C 1.17 1.54 -1.65
H -0.73 -4.61 3.64
C 0.48 1.89 -2.81
H 3.21 -0.84 -2.97
C 0.78 1.27 -4.01
C 2.45 -0.07 -2.93
H 1.98 -0.20 -5.02
H -0.28 2.65 -2.75
H 1.13 1.52 0.49
C -1.96 -0.49 3.07
H -2.33 2.59 0.48
C 2.15 0.55 -1.72
C -1.26 -1.60 2.58
C 1.76 0.29 -4.08
H -2.49 -0.59 4.00
H 1.55 3.07 -0.23
C -0.59 -3.84 2.88
C 0.89 2.21 -0.32
N -0.47 2.73 -0.25
H -2.54 1.53 2.72
C -1.98 0.68 2.34

**COc1ccc(C/N=C/Br)cc1, C9H10BrNO**

Rotational constants (GHz): 2.019, 0.197, 0.193

22
C9H10BrNO
H 0.84 0.79 -1.77
H 2.16 1.36 0.22
H -1.08 -0.04 -2.80
C -1.59 -2.42 -2.89
H 3.28 0.87 2.14
C 1.18 0.91 0.34
H -0.98 -0.15 2.72
H -2.30 -0.73 0.70
C 0.43 0.58 -0.79
O 1.31 0.91 2.77
C -1.33 -0.26 0.60
C -0.83 0.00 -0.68
H -1.02 -2.05 -3.73
C -1.64 -0.33 -1.90
H 2.92 1.66 3.69
C 0.67 0.64 1.60
H -2.57 0.23 -1.89
H 2.52 2.48 2.17
C -0.60 0.05 1.73
N -1.99 -1.75 -1.91
Br -1.97 -4.27 -3.02
C 2.58 1.52 2.67